Distorted molecules, computed forces (eV/Å, ±0.009) and positions (Å). Atoms in the order of the SMILES, hydrogens last

# C=CCC(=O)OO[N+](=O)[O-]

Energy above the relaxed shape: 0.79 eV

atom  Fx (eV/Å)  Fy (eV/Å)  Fz (eV/Å)  x (Å)  y (Å)  z (Å)
C1    3.70       0.05       1.45       -0.64  -2.04  2.25
C2    -6.30      0.03       -2.95      0.24   -1.44  1.44
C3    3.32       -1.19      0.55       -0.34  -0.88  0.06
C4    -2.20      0.65       0.07       0.12   0.52   -0.16
O5    1.20       -0.03      0.26       0.96   1.17   0.36
O6    0.48       0.96       -0.34      -0.82  1.11   -1.04
O7    -0.12      -2.36      -0.20      -0.45  2.51   -1.32
N8    -0.23      3.86       1.60       0.68   2.45   -2.31
O9    0.33       -2.93      -0.71      1.16   1.46   -2.63
O10   -0.13      0.12       -0.52      1.00   3.59   -2.49
H11   -1.43      -0.10      -0.25      -1.65  -2.17  2.07
H12   -1.07      0.11       -0.71      -0.15  -2.42  3.19
H13   4.11       0.38       0.90       1.21   -1.35  1.56
H14   -0.27      0.29       0.81       0.09   -1.46  -0.81
H15   -1.39      0.15       0.05       -1.38  -1.00  -0.01

# C[S@@](=O)[C@H]1C(=O)N[C@H]1C=O

Energy above the relaxed shape: 0.25 eV

atom  Fx (eV/Å)  Fy (eV/Å)  Fz (eV/Å)  x (Å)  y (Å)  z (Å)
C1    -0.55      0.52       1.30       -1.30  -1.18  -1.87
S2    -1.62      -1.02      0.66       0.14   -1.20  -0.77
O3    1.52       0.02       -0.89      1.30   -1.38  -1.62
C4    -0.48      1.17       -1.80      0.03   0.50   -0.30
C5    3.51       -0.33      -0.43      -1.14  0.84   0.67
O6    -4.12      -0.30      -0.20      -2.29  0.72   0.67
N7    -0.03      0.72       1.95       -0.25  1.23   1.59
C8    1.06       -0.37      -0.38      0.93   0.93   0.86
C9    -0.03      0.69       0.28       1.81   -0.16  1.47
O10   0.14       -0.27      -0.11      1.61   -0.52  2.60
H11   -0.01      0.39       -0.29      -1.08  -0.51  -2.68
H12   0.62       -0.13      -0.60      -2.18  -0.88  -1.26
H13   0.07       -0.50      -0.04      -1.44  -2.18  -2.26
H14   0.10       -0.39      0.83       0.06   1.12   -1.24
H15   -0.03      0.01       -0.27      -0.35  1.34   2.60
H16   0.07       -0.15      -0.06      1.55   1.81   0.64
H17   -0.22      -0.08      0.06       2.66   -0.51  0.86

# N#Cc1ncccc1-c1ccncc1

Energy above the relaxed shape: 3.00 eV

atom  Fx (eV/Å)  Fy (eV/Å)  Fz (eV/Å)  x (Å)  y (Å)  z (Å)
N1    0.01       0.01       0.00       2.13   1.41   2.31
C2    -0.01      -0.02      0.00       1.41   0.56   2.04
C3    0.00       -0.02      0.04       0.50   -0.51  1.68
N4    0.02       0.00       -0.01      0.34   -1.45  2.61
C5    0.00       0.00       0.00       -0.46  -2.47  2.32
C6    0.02       0.01       0.01       -1.12  -2.60  1.10
C7    0.01       0.01       -0.03      -0.95  -1.61  0.15
C8    -0.03      0.08       0.21       -0.13  -0.52  0.42
C9    -0.28      -0.93      1.47       0.05   0.55   -0.58
C10   -0.03      0.10       0.14       -0.05  1.90   -0.27
C11   -0.34      2.23       1.48       0.11   2.84   -1.28
N12   -0.76      5.20       3.01       0.36   2.53   -2.55
C13   3.03       -3.01      -15.32     0.39   1.30   -2.54
C14   -1.04      -4.43      6.11       0.31   0.21   -1.91
H15   0.00       0.00       0.00       -0.57  -3.22  3.09
H16   -0.01      -0.01      -0.01      -1.76  -3.45  0.92
H17   -0.02      0.00       -0.01      -1.47  -1.67  -0.80
H18   0.01       0.01       -0.03      -0.25  2.22   0.74
H19   -0.04      0.04       0.19       0.03   3.89   -1.05
H20   -0.63      0.29       3.20       0.66   0.99   -3.88
H21   0.08       0.43       -0.46      0.42   -0.82  -2.22

# NC[C@@H](CBr)B(O)O

Energy above the relaxed shape: 6.44 eV

atom  Fx (eV/Å)  Fy (eV/Å)  Fz (eV/Å)  x (Å)  y (Å)  z (Å)
N1    5.42       -0.11      -4.53      -0.45  -1.33  -1.45
C2    -0.70      10.74      -2.49      0.55   -1.01  -0.49
C3    8.98       7.16       -9.93      -0.19  -0.05  0.73
C4    -7.18      -1.00      4.05       0.83   0.44   1.64
Br5   0.64       -0.22      0.91       1.23   -1.15  2.68
B6    4.05       3.67       12.91      -0.87  1.06   -0.25
O7    -1.29      1.24       0.53       -0.85  2.36   0.43
O8    -3.66      -3.65      -13.02     -1.27  1.14   -1.35
H9    -2.44      1.84       0.46       0.24   -1.94  -2.08
H10   -3.65      -4.04      2.23       -0.87  -2.05  -1.07
H11   -2.52      -1.67      1.53       1.47   -0.34  -1.05
H12   3.44       -6.42      3.75       0.98   -1.65  0.04
H13   -8.41      -8.42      4.14       -0.80  -0.68  0.87
H14   2.68       1.85       -1.30      1.72   0.78   1.33
H15   3.43       -0.43      -0.29      -0.01  1.08   2.24
H16   1.72       -2.81      0.07       -1.45  3.17   0.19
H17   -0.50      2.25       0.98       -1.12  0.17   -1.80

# CN(C)/C=C/C=C\C=C\CCl

Energy above the relaxed shape: 0.65 eV

atom  Fx (eV/Å)  Fy (eV/Å)  Fz (eV/Å)  x (Å)  y (Å)  z (Å)
C1    0.01       -0.02      -0.01      2.57   1.43   3.04
N2    0.01       0.05       0.00       1.55   1.52   2.01
C3    -0.01      0.02       0.02       1.97   2.14   0.78
C4    -0.02      -0.03      0.02       0.67   0.46   1.92
C5    0.02       0.01       -0.02      0.04   0.02   0.81
C6    -0.14      -0.21      0.21       -0.93  -1.04  0.89
C7    1.01       1.38       -1.10      -1.64  -1.57  -0.14
C8    -7.09      -8.01      1.61       -1.48  -1.05  -1.55
C9    2.14       2.02       1.06       -2.30  -1.68  -2.51
C10   -0.16      -0.07      -0.13      -2.21  -1.22  -3.91
Cl11  0.01       -0.03      -0.04      -1.57  -2.51  -4.99
H12   0.00       0.01       0.00       2.96   2.42   3.25
H13   0.00       0.00       0.00       3.40   0.78   2.74
H14   -0.01      0.00       0.00       2.13   1.03   3.95
H15   0.00       -0.01      0.00       2.58   3.01   1.02
H16   0.00       0.00       0.00       1.10   2.47   0.22
H17   0.01       -0.01      -0.01      2.56   1.45   0.15
H18   0.01       0.01       -0.01      0.47   -0.03  2.87
H19   0.00       0.01       0.01       0.25   0.48   -0.15
H20   0.02       0.02       0.02       -1.10  -1.46  1.87
H21   0.01       0.10       -0.35      -2.33  -2.37  0.08
H22   4.00       4.66       -1.50      -0.88  -0.34  -1.77
H23   0.19       0.11       0.29       -2.98  -2.49  -2.29
H24   -0.01      0.01       -0.05      -3.19  -0.97  -4.32
H25   -0.02      -0.02      -0.01      -1.55  -0.37  -4.01

# CC(=O)CCC=C=CCF

Energy above the relaxed shape: 0.33 eV

atom  Fx (eV/Å)  Fy (eV/Å)  Fz (eV/Å)  x (Å)  y (Å)  z (Å)
C1    -0.26      -1.47      2.02       -1.23  1.17   1.65
C2    -0.82      0.57       -4.67      -1.32  0.49   0.37
O3    0.34       -1.33      2.82       -1.43  1.12   -0.72
C4    0.33       -0.22      0.48       -1.33  -1.04  0.33
C5    -0.28      0.37       -0.21      -1.05  -1.64  -1.05
C6    -0.95      -0.38      -0.44      0.35   -1.39  -1.56
C7    0.81       0.72       0.17       1.25   -0.77  -0.86
C8    0.66       -0.23      0.98       2.11   -0.03  -0.21
C9    -2.15      -1.01      0.22       2.20   1.48   -0.31
F10   0.01       0.07       -0.09      1.98   2.01   0.96
H11   -0.04      0.85       -0.18      -1.50  2.20   1.61
H12   0.60       0.55       -0.67      -1.88  0.63   2.40
H13   -0.02      0.31       0.11       -0.20  1.02   2.00
H14   0.35       0.16       0.03       -2.32  -1.38  0.68
H15   -0.39      -0.01      -0.17      -0.57  -1.39  1.06
H16   -0.04      0.32       0.33       -1.23  -2.73  -1.09
H17   0.37       -0.13      0.08       -1.78  -1.19  -1.75
H18   0.17       0.04       0.24       0.56   -1.75  -2.57
H19   -0.54      0.23       -0.78      2.79   -0.47  0.55
H20   1.67       0.53       -0.49      3.15   1.79   -0.61
H21   0.15       0.06       0.21       1.43   1.85   -0.99

# C[Si](C)(C)c1cnn[nH]1

Energy above the relaxed shape: 0.33 eV

atom  Fx (eV/Å)  Fy (eV/Å)  Fz (eV/Å)  x (Å)  y (Å)  z (Å)
C1    0.01       -0.01      -0.02      -1.86  1.05   0.02
Si2   0.05       -0.04      0.03       -0.32  0.13   0.51
C3    -0.01      0.00       0.02       0.76   1.16   1.63
C4    -0.01      -0.01      0.03       -0.74  -1.48  1.35
C5    -0.84      0.65       -1.35      0.62   -0.24  -1.06
C6    6.07       -3.92      3.43       0.30   0.10   -2.42
N7    -0.93      0.56       -0.13      1.36   -0.43  -3.18
N8    -0.65      0.41       -0.26      2.23   -1.02  -2.42
N9    -0.59      0.36       -0.19      1.80   -0.92  -1.16
H10   0.00       0.01       0.00       -1.61  1.99   -0.49
H11   0.00       0.01       0.01       -2.48  0.46   -0.65
H12   -0.01      0.00       0.01       -2.45  1.29   0.90
H13   0.00       0.01       0.01       0.23   1.40   2.55
H14   0.00       0.00       -0.01      1.68   0.64   1.90
H15   0.00       0.01       0.00       1.04   2.10   1.14
H16   0.00       -0.01      -0.01      -1.29  -1.30  2.28
H17   -0.01      0.01       -0.01      0.15   -2.05  1.60
H18   0.00       0.00       0.00       -1.37  -2.10  0.71
H19   -3.03      1.94       -1.61      -0.47  0.59   -2.80
H20   -0.05      0.02       0.04       2.35   -1.32  -0.43

# CC(=O)N/C=C/C=C\C#N

Energy above the relaxed shape: 9.88 eV

atom  Fx (eV/Å)  Fy (eV/Å)  Fz (eV/Å)  x (Å)  y (Å)  z (Å)
C1    -11.76     17.29      -13.96     3.58   -0.96  0.57
C2    20.54      -12.44     1.22       2.07   -1.14  -0.01
O3    -1.92      -6.85      -4.38      2.04   -2.16  -0.54
N4    -18.73     17.55      4.30       1.28   -0.38  0.13
C5    13.49      -10.87     -2.58      -0.20  -0.58  -0.26
C6    -11.49     12.73      1.84       -0.92  0.31   -0.03
C7    -5.72      2.04       0.72       -2.26  0.01   -0.58
C8    6.65       -2.91      -1.04      -3.51  0.83   -0.28
C9    2.05       6.14       3.18       -3.40  2.11   0.19
N10   -0.79      -3.89      -1.55      -3.22  3.22   0.62
H11   -0.49      -2.06      0.42       4.16   -0.43  -0.28
H12   11.12      -13.08     12.46      4.05   -1.39  1.08
H13   -0.73      0.15       0.81       3.66   0.03   1.07
H14   0.04       -1.14      -1.12      1.39   0.43   0.79
H15   -0.46      2.18       1.36       -0.23  -1.61  -0.83
H16   0.51       -4.17      -1.04      -0.88  1.55   0.40
H17   0.57       1.20       1.04       -2.47  -0.92  -1.20
H18   -2.88      -1.87      -1.69      -4.44  0.79   -0.64